**Computed conformers (isolated molecules, atoms numbered as in the SMILES, hydrogens last, ±0.4 kJ/mol)**

CN(C)C(=N)CP(C)C

conformer: shape, energy above the lowest (kJ/mol)
1: C1-N2-C4-N5 -8°; N2-C4-C6-P7 64°; C4-C6-P7-C8 164°, 0.0
2: C1-N2-C4-N5 -8°; N2-C4-C6-P7 84°; C4-C6-P7-C8 49°, 3.3
3: C1-N2-C4-N5 -144°; N2-C4-C6-P7 153°; C4-C6-P7-C8 -75°, 5.3
4: C1-N2-C4-N5 160°; N2-C4-C6-P7 101°; C4-C6-P7-C8 62°, 6.2
5: C1-N2-C4-N5 -8°; N2-C4-C6-P7 66°; C4-C6-P7-C8 67°, 6.2

CN(C)[C@@H]1C(=O)NC(=O)[C@@H]1CC(=O)O

1: C1-N2-C4-C5 -84°; C8-C10-C11-C12 177°; C10-C11-C12-O13 -16°; C11-C12-O14-H26 179°, 0.0
2: C1-N2-C4-C5 45°; C8-C10-C11-C12 173°; C10-C11-C12-O13 -108°; C11-C12-O14-H26 -4°; hydrogen bond O14-H···N2 1.80 Å, 4.4
3: C1-N2-C4-C5 -79°; C8-C10-C11-C12 82°; C10-C11-C12-O13 26°; C11-C12-O14-H26 -178°, 8.5
4: C1-N2-C4-C5 -153°; C8-C10-C11-C12 -68°; C10-C11-C12-O13 27°; C11-C12-O14-H26 -177°, 11.2
5: C1-N2-C4-C5 46°; C8-C10-C11-C12 64°; C10-C11-C12-O13 -142°; C11-C12-O14-H26 179°, 13.5

CN(C)[C@@H]1C(=O)NC(=O)[C@H]1CC(=O)O

1: C1-N2-C4-C5 46°; C8-C10-C11-C12 57°; C10-C11-C12-O13 3°; C11-C12-O14-H26 179°, 0.0
2: C1-N2-C4-C5 -62°; C8-C10-C11-C12 59°; C10-C11-C12-O13 -2°; C11-C12-O14-H26 179°, 7.4
3: C1-N2-C4-C5 47°; C8-C10-C11-C12 -163°; C10-C11-C12-O13 154°; C11-C12-O14-H26 -1°; hydrogen bond O14-H···N2 1.76 Å, 8.1
4: C1-N2-C4-C5 -78°; C8-C10-C11-C12 -77°; C10-C11-C12-O13 -28°; C11-C12-O14-H26 178°, 8.6
5: C1-N2-C4-C5 -80°; C8-C10-C11-C12 59°; C10-C11-C12-O13 177°; C11-C12-O14-H26 -178°, 10.0

CC(C)(C)[C@@H]1CCCCC[C@@H](CCCc2nnn(C(C)(C)C)n2)S1

1: C1-C2-C5-C6 55°; C10-C11-C12-C13 -169°; C11-C12-C13-C14 73°; C12-C13-C14-C15 -81°; C13-C14-C15-N16 -59°, 0.0
2: C1-C2-C5-C6 -56°; C10-C11-C12-C13 -63°; C11-C12-C13-C14 -176°; C12-C13-C14-C15 -178°; C13-C14-C15-N16 57°, 9.6
3: C1-C2-C5-C6 56°; C10-C11-C12-C13 -57°; C11-C12-C13-C14 -58°; C12-C13-C14-C15 -173°; C13-C14-C15-N16 73°, 11.4
4: C1-C2-C5-C6 65°; C10-C11-C12-C13 54°; C11-C12-C13-C14 169°; C12-C13-C14-C15 -179°; C13-C14-C15-N16 41°, 14.2
5: C1-C2-C5-C6 -67°; C10-C11-C12-C13 -169°; C11-C12-C13-C14 172°; C12-C13-C14-C15 62°; C13-C14-C15-N16 -168°, 14.8

CC(C)(C)[C@@H]1CCCCC[C@H](CCCc2nnn(C(C)(C)C)n2)S1

1: C1-C2-C5-C6 71°; C10-C11-C12-C13 168°; C11-C12-C13-C14 -54°; C12-C13-C14-C15 -49°; C13-C14-C15-N16 -68°, 0.0
2: C1-C2-C5-C6 -50°; C10-C11-C12-C13 -58°; C11-C12-C13-C14 -163°; C12-C13-C14-C15 65°; C13-C14-C15-N16 -142°, 6.4
3: C1-C2-C5-C6 71°; C10-C11-C12-C13 169°; C11-C12-C13-C14 -173°; C12-C13-C14-C15 65°; C13-C14-C15-N16 69°, 6.9
4: C1-C2-C5-C6 -50°; C10-C11-C12-C13 169°; C11-C12-C13-C14 -172°; C12-C13-C14-C15 64°; C13-C14-C15-N16 -144°, 8.2
5: C1-C2-C5-C6 71°; C10-C11-C12-C13 176°; C11-C12-C13-C14 -57°; C12-C13-C14-C15 179°; C13-C14-C15-N16 62°, 8.5

C=C[C@@]1(O[C@@](C)(Br)S(C)(=O)=O)CCCCO1

1: C1-C2-C3-O4 137°; C2-C3-O4-C5 -59°; C3-O4-C5-C6 -31°; O4-C5-S8-C9 -55°, 0.0
2: C1-C2-C3-O4 138°; C2-C3-O4-C5 -58°; C3-O4-C5-C6 -30°; O4-C5-S8-C9 -172°, 12.3
3: C1-C2-C3-O4 116°; C2-C3-O4-C5 -56°; C3-O4-C5-C6 -39°; O4-C5-S8-C9 -171°; C2 on C3 axial; O4 on C3 equatorial, 20.9